Calculated forces (eV/Å, ±0.009) and positions (Å), distorted molecules. Atoms in the order of the SMILES, hydrogens last

# O=C1NC(=O)[C@@H](B(O)O)[C@H]1Cl

Energy above the relaxed shape: 2.267 eV

atom Fx Fy Fz x y z
O1 -0.961 -4.326 4.069 0.105 -2.670 1.935
C2 -1.390 5.875 -0.299 0.181 -1.822 1.176
N3 4.159 -3.503 -6.972 0.951 -1.825 0.117
C4 0.895 3.197 -0.132 0.926 -0.710 -0.723
O5 -1.110 -2.422 2.845 1.427 -0.403 -1.834
C6 -4.081 -3.219 -3.898 0.323 0.432 0.202
B7 0.047 1.603 0.904 -0.438 1.562 -0.620
O8 0.405 -1.250 -3.870 -1.123 2.509 0.221
O9 -4.138 3.380 3.280 -0.203 1.718 -1.989
C10 -1.491 -1.621 0.332 -0.469 -0.350 1.188
Cl11 0.953 0.219 -0.326 -2.244 -0.702 0.702
H12 -1.589 3.383 1.489 1.403 -2.810 -0.269
H13 3.967 2.074 2.333 1.103 0.843 0.634
H14 0.022 0.257 1.438 -1.520 3.016 -0.534
H15 3.583 -3.562 -1.716 0.417 1.090 -2.106
H16 0.727 -0.085 0.522 -0.695 0.109 2.133

# CO[C@@H]1CC[C@@H](C(F)F)CC1

Energy above the relaxed shape: 0.407 eV

atom Fx Fy Fz x y z
C1 -0.309 0.674 -1.281 1.498 3.166 -0.375
O2 -0.245 0.214 0.676 1.080 2.298 0.627
C3 -0.428 -0.877 -2.043 0.779 1.014 0.193
C4 1.054 0.113 1.310 -0.551 0.942 -0.652
C5 -0.532 -1.106 0.766 -0.858 -0.475 -1.045
C6 -2.428 0.504 -0.493 -0.938 -1.393 0.217
C7 -0.804 1.240 -0.894 -1.275 -2.816 -0.176
F8 0.414 0.190 0.248 -2.473 -2.880 -0.867
F9 -0.001 -0.829 0.933 -1.429 -3.571 0.899
C10 0.468 0.911 2.231 0.336 -1.368 0.974
C11 -0.192 -0.711 -0.945 0.698 0.095 1.388
H12 -0.180 -0.189 -0.235 1.768 4.106 0.117
H13 -0.254 0.065 0.064 2.397 2.774 -0.884
H14 1.010 -0.242 1.174 0.700 3.365 -1.179
H15 -0.302 0.081 0.611 1.584 0.674 -0.519
H16 0.117 0.687 -0.571 -0.459 1.510 -1.549
H17 -0.234 -0.116 -0.083 -1.323 1.394 -0.028
H18 0.299 0.027 -0.039 -1.820 -0.536 -1.568
H19 -0.175 0.097 0.065 -0.072 -0.866 -1.707
H20 1.560 -0.402 -0.897 -1.843 -1.049 0.865
H21 0.556 -0.527 -0.328 -0.535 -3.226 -0.831
H22 0.223 -0.420 -0.175 1.155 -1.726 0.365
H23 0.303 0.563 -1.101 0.244 -1.991 1.914
H24 -0.669 0.143 0.566 -0.034 0.507 2.047
H25 0.746 -0.089 0.443 1.634 0.125 1.896